# Deprotonation enthalpies, computed (gas phase, 298.15 K, from a machine-learned potential, ±0.5 kcal/mol)

## O=C=C(O)CC(F)(F)F

ion formed: atom; deprotonation enthalpy (kcal/mol)
- O=C=C([O-])CC(F)(F)F: O; 345.9

## O=C(O)N[N+](=O)[O-]

- O=C(O)[N-][N+](=O)[O-]: N; 318.7
- O=C([O-])N[N+](=O)[O-]: O; 323.1